Computed dissociation curves (gas phase, molecules kept rigid in the shapes that they have in contact, zero with the same shapes far apart, ±0.1 kcal/mol)

COC(=S)CCl and ClC(Cl)Cl, S···Cl

| distance (Å) | interaction energy (kcal/mol) |
| --- | --- |
| 3.59 | -2.9 |
| 3.79 | -4.3 |
| 3.99 | -4.6 |
| 4.19 | -4.4 |
| 4.39 | -4.0 |
| 4.69 | -3.2 |
| 4.99 | -2.4 |
| 5.49 | -1.4 |
| 5.99 | -0.8 |
| 6.99 | -0.3 |
| 7.99 | -0.1 |
| 9.99 | 0.0 |

C[C@@H](N)S and CN(C)C, C···N

| distance (Å) | interaction energy (kcal/mol) |
| --- | --- |
| 3.00 | -1.6 |
| 3.20 | -3.7 |
| 3.40 | -4.2 |
| 3.60 | -3.9 |
| 3.80 | -3.4 |
| 4.10 | -2.5 |
| 4.40 | -1.8 |
| 4.90 | -1.1 |
| 5.40 | -0.6 |
| 6.40 | -0.2 |
| 7.40 | -0.1 |
| 9.40 | 0.0 |

O[C@@H]1CO1 and NC=O, H···O

| distance (Å) | interaction energy (kcal/mol) |
| --- | --- |
| 1.41 | -3.7 |
| 1.61 | -10.0 |
| 1.81 | -11.3 |
| 2.01 | -10.6 |
| 2.21 | -9.2 |
| 2.51 | -7.0 |
| 2.81 | -5.2 |
| 3.31 | -3.2 |
| 3.81 | -2.1 |
| 4.81 | -1.0 |
| 5.81 | -0.5 |
| 7.81 | -0.2 |

O=C(Cl)CCF and c1ccncc1, C···N

| distance (Å) | interaction energy (kcal/mol) |
| --- | --- |
| 2.53 | -4.1 |
| 2.73 | -6.3 |
| 2.93 | -6.8 |
| 3.13 | -6.5 |
| 3.33 | -5.8 |
| 3.63 | -4.7 |
| 3.93 | -3.6 |
| 4.43 | -2.4 |
| 4.93 | -1.6 |
| 5.93 | -0.7 |
| 6.93 | -0.4 |
| 8.93 | -0.1 |

CC(N)=O and Nc1ccccc1, O···H

| distance (Å) | interaction energy (kcal/mol) |
| --- | --- |
| 1.64 | -4.4 |
| 1.84 | -8.1 |
| 2.04 | -8.9 |
| 2.24 | -8.5 |
| 2.44 | -7.5 |
| 2.74 | -5.9 |
| 3.04 | -4.5 |
| 3.54 | -2.9 |
| 4.04 | -1.9 |
| 5.04 | -0.9 |
| 6.04 | -0.5 |
| 8.04 | -0.2 |

COCOC and NC=O, O···H

| distance (Å) | interaction energy (kcal/mol) |
| --- | --- |
| 1.54 | -2.5 |
| 1.74 | -6.6 |
| 1.94 | -7.5 |
| 2.14 | -7.0 |
| 2.34 | -6.0 |
| 2.64 | -4.6 |
| 2.94 | -3.4 |
| 3.44 | -2.0 |
| 3.94 | -1.3 |
| 4.94 | -0.6 |
| 5.94 | -0.3 |
| 7.94 | -0.1 |